Conformers, computed (gas phase, atoms numbered as in the SMILES, hydrogens last, from a machine-learned potential, ±0.4 kJ/mol)

CP(C)[C@@H]1C[C@H](CCO)C1:

| conformer | shape | ΔE (kJ/mol) |
| --- | --- | --- |
| 1 | C1-P2-C4-C5 -78°; C5-C6-C7-C8 -172°; C6-C7-C8-O9 -63°; C7-C8-O9-H25 178° | 0.00 |
| 2 | C1-P2-C4-C5 -77°; C5-C6-C7-C8 68°; C6-C7-C8-O9 62°; C7-C8-O9-H25 64° | 0.76 |
| 3 | C1-P2-C4-C5 -78°; C5-C6-C7-C8 -171°; C6-C7-C8-O9 -65°; C7-C8-O9-H25 67° | 1.60 |
| 4 | C1-P2-C4-C5 -179°; C5-C6-C7-C8 68°; C6-C7-C8-O9 -180°; C7-C8-O9-H25 178° | 2.09 |
| 5 | C1-P2-C4-C5 -178°; C5-C6-C7-C8 -173°; C6-C7-C8-O9 176°; C7-C8-O9-H25 60° | 2.20 |

CP(C)[C@@H]1C[C@@H](CCO)C1:

| conformer | shape | ΔE (kJ/mol) |
| --- | --- | --- |
| 1 | C1-P2-C4-C5 179°; C5-C6-C7-C8 171°; C6-C7-C8-O9 65°; C7-C8-O9-H25 -65° | 0.00 |
| 2 | C1-P2-C4-C5 179°; C5-C6-C7-C8 173°; C6-C7-C8-O9 -176°; C7-C8-O9-H25 -60° | 0.74 |
| 3 | C1-P2-C4-C5 -80°; C5-C6-C7-C8 -73°; C6-C7-C8-O9 64°; C7-C8-O9-H25 179° | 1.01 |
| 4 | C1-P2-C4-C5 -79°; C5-C6-C7-C8 -75°; C6-C7-C8-O9 -65°; C7-C8-O9-H25 177° | 2.92 |
| 5 | C1-P2-C4-C5 62°; C5-C6-C7-C8 -68°; C6-C7-C8-O9 -64°; C7-C8-O9-H25 179° | 2.92 |